**Dissociation curves, calculated (gas phase, molecules kept rigid in the shapes that they have in contact, zero with the same shapes far apart, machine-learned potential, ±0.1 kcal/mol)**

**C[C@@H](N)[SiH3] and chloromethane (CCl), N···Cl**

{"distance_angstrom": 3.16, "interaction_energy_kcal_per_mol": -2.2}
{"distance_angstrom": 3.36, "interaction_energy_kcal_per_mol": -3.6}
{"distance_angstrom": 3.56, "interaction_energy_kcal_per_mol": -3.9}
{"distance_angstrom": 3.76, "interaction_energy_kcal_per_mol": -3.7}
{"distance_angstrom": 3.96, "interaction_energy_kcal_per_mol": -3.3}
{"distance_angstrom": 4.26, "interaction_energy_kcal_per_mol": -2.6}
{"distance_angstrom": 4.56, "interaction_energy_kcal_per_mol": -2.0}
{"distance_angstrom": 5.06, "interaction_energy_kcal_per_mol": -1.2}
{"distance_angstrom": 5.56, "interaction_energy_kcal_per_mol": -0.8}
{"distance_angstrom": 6.56, "interaction_energy_kcal_per_mol": -0.3}
{"distance_angstrom": 7.56, "interaction_energy_kcal_per_mol": -0.2}
{"distance_angstrom": 9.56, "interaction_energy_kcal_per_mol": -0.1}

**hydrogen chloride (Cl) and N-methylacetamide (CNC(C)=O), H···O**

{"distance_angstrom": 1.31, "interaction_energy_kcal_per_mol": -3.6}
{"distance_angstrom": 1.51, "interaction_energy_kcal_per_mol": -8.9}
{"distance_angstrom": 1.71, "interaction_energy_kcal_per_mol": -10.0}
{"distance_angstrom": 1.91, "interaction_energy_kcal_per_mol": -9.4}
{"distance_angstrom": 2.11, "interaction_energy_kcal_per_mol": -8.1}
{"distance_angstrom": 2.41, "interaction_energy_kcal_per_mol": -6.2}
{"distance_angstrom": 2.71, "interaction_energy_kcal_per_mol": -4.6}
{"distance_angstrom": 3.21, "interaction_energy_kcal_per_mol": -2.8}
{"distance_angstrom": 3.71, "interaction_energy_kcal_per_mol": -1.8}
{"distance_angstrom": 4.71, "interaction_energy_kcal_per_mol": -0.8}
{"distance_angstrom": 5.71, "interaction_energy_kcal_per_mol": -0.4}
{"distance_angstrom": 7.71, "interaction_energy_kcal_per_mol": -0.2}

**NC(Cl)Cl and fluorobenzene (Fc1ccccc1), Cl···C**

{"distance_angstrom": 3.34, "interaction_energy_kcal_per_mol": -2.7}
{"distance_angstrom": 3.54, "interaction_energy_kcal_per_mol": -4.3}
{"distance_angstrom": 3.74, "interaction_energy_kcal_per_mol": -4.7}
{"distance_angstrom": 3.94, "interaction_energy_kcal_per_mol": -4.5}
{"distance_angstrom": 4.14, "interaction_energy_kcal_per_mol": -4.0}
{"distance_angstrom": 4.44, "interaction_energy_kcal_per_mol": -3.2}
{"distance_angstrom": 4.74, "interaction_energy_kcal_per_mol": -2.5}
{"distance_angstrom": 5.24, "interaction_energy_kcal_per_mol": -1.6}
{"distance_angstrom": 5.74, "interaction_energy_kcal_per_mol": -1.0}
{"distance_angstrom": 6.74, "interaction_energy_kcal_per_mol": -0.4}
{"distance_angstrom": 7.74, "interaction_energy_kcal_per_mol": -0.2}
{"distance_angstrom": 9.74, "interaction_energy_kcal_per_mol": -0.1}